## Reaction thermochemistry, computed (gas phase, 298.15 K, ±0.4 to 1 kcal/mol)

reaction                                                                                                 reaction enthalpy (kcal/mol)  Gibbs energy of reaction (kcal/mol)  log10 K
CC(=O)CC(CO)C(=O)NCc1ccccc1 + water, O -> CC(=O)CC(CO)C(=O)O + aminomethylbenzene, NCc1ccccc1            10.1                          7.4                                  -5.4
CC(=O)CC(CO)C(=O)NCc1ccccc1 + methylamine, CN -> CN=C(C)CC(CO)C(=O)NCc1ccccc1 + water, O                 -1.8                          0.1                                  -0.1
CC(=O)CC(CO)C(=O)NCc1ccccc1 + water, O -> CC(O)(O)CC(CO)C(=O)NCc1ccccc1                                  -3.8                          8.4                                  -6.2
CC(=O)CC(CO)C(=O)NCc1ccccc1 + methane, C -> 2-butanone, CCC(C)=O + O=C(CCO)NCc1ccccc1                    7.1                           2.9                                  -2.1
CC(=O)CC(CO)C(=O)NCc1ccccc1 -> CC(=O)CC(C=O)C(=O)NCc1ccccc1 + hydrogen, [H][H]                           19.6                          10.3                                 -7.6
CC(=O)CC(CO)C(=O)NCc1ccccc1 + chlorine, ClCl -> CC(=O)CC(CO)C(=O)NCc1cccc(Cl)c1 + hydrogen chloride, Cl  -28.1                         -27.7                                20.3
CC(=O)CC(CO)C(=O)NCc1ccccc1 + hydroxylamine, NO -> CC(CC(CO)C(=O)NCc1ccccc1)=NO + water, O               -9.9                          -7.8                                 5.7
OCC1CN1 -> O=CC1CN1 + hydrogen, [H][H]                                                                   17.5                          8.5                                  -6.2
OCC1CN1 + chlorine, ClCl -> OCC1NC1Cl + hydrogen chloride, Cl                                            -29.7                         -29.3                                21.5
OCC1CN1 + chlorine, ClCl -> OC(Cl)C1CN1 + hydrogen chloride, Cl                                          -34.8                         -34.2                                25.1
OCC1CN1 + methane, C -> CC1CN1 + methanol, CO                                                            7.4                           5.0                                  -3.7
OCC1CN1 -> C=C1CN1 + water, O                                                                            18.5                          7.0                                  -5.1
CN1CCC(C(C)(C)C)C1 + methane, C -> isobutane, CC(C)C + CC1CCN(C)C1                                       4.0                           1.6                                  -1.2
CN1CCC(C(C)(C)C)C1 + chlorine, ClCl -> CN1CCC(C(C)(C)CCl)C1 + hydrogen chloride, Cl                      -28.6                         -27.9                                20.5
CN1CCC(C(C)(C)C)C1 + chlorine, ClCl -> CC(C)(C)C1CCN(CCl)C1 + hydrogen chloride, Cl                      -34.3                         -33.9                                24.9
CN1CCC(C(C)(C)C)C1 + methane, C -> ethane, CC + CC(C)C1CCN(C)C1                                          4.0                           2.4                                  -1.7
CC(=O)Oc1c[nH]c(CO)n1 + chlorine, ClCl -> O=C(CCl)Oc1c[nH]c(CO)n1 + hydrogen chloride, Cl                -22.8                         -21.9                                16.1
CC(=O)Oc1c[nH]c(CO)n1 -> CC(=O)Oc1c[nH]c(C=O)n1 + hydrogen, [H][H]                                       14.1                          5.9                                  -4.3
CC(=O)Oc1c[nH]c(CO)n1 + methane, C -> ethane, CC + O=COc1c[nH]c(CO)n1                                    10.1                          9.9                                  -7.2
CC(=O)Oc1c[nH]c(CO)n1 + methane, C -> CC(=O)Oc1c[nH]c(C)n1 + methanol, CO                                4.8                           2.2                                  -1.6
CC(=O)Oc1c[nH]c(CO)n1 + chlorine, ClCl -> CC(=O)Oc1c[nH]c(C(O)Cl)n1 + hydrogen chloride, Cl              -32.9                         -31.8                                23.3
CC(=O)Oc1c[nH]c(CO)n1 + nitric acid, O[N+](=O)[O-] -> CC(=O)Oc1nc(CO)[nH]c1[N+](=O)[O-] + water, O       -27.2                         -25.8                                18.9
CC(=O)Oc1c[nH]c(CO)n1 + water, O -> acetic acid, CC(=O)O + OCc1nc(O)c[nH]1                               -2.1                          -3.5                                 2.6
CC(=O)Oc1c[nH]c(CO)n1 + chlorine, ClCl -> CC(=O)Oc1nc(CO)[nH]c1Cl + hydrogen chloride, Cl                -24.1                         -23.8                                17.5
C=Cc1ccncc1OC + hydrogen bromide, Br -> COc1cnccc1C(C)Br                                                 -16.1                         -5.2                                 3.8
C=Cc1ccncc1OC + nitric acid, O[N+](=O)[O-] -> C=Cc1c(OC)cncc1[N+](=O)[O-] + water, O                     -23.4                         -22.1                                16.2
C=Cc1ccncc1OC + chlorine, ClCl -> C=Cc1ccncc1OCCl + hydrogen chloride, Cl                                -27.0                         -26.8                                19.6
C=Cc1ccncc1OC + water, O -> COc1cnccc1C(C)O                                                              -10.4                         1.5                                  -1.1
C=Cc1ccncc1OC + bromine, BrBr -> COc1cnccc1C(Br)CBr                                                      -26.3                         -14.7                                10.8
C=Cc1ccncc1OC + chlorine, ClCl -> C=Cc1ccnc(Cl)c1OC + hydrogen chloride, Cl                              -28.4                         -28.1                                20.6
C=Cc1ccncc1OC + chlorine, ClCl -> C=Cc1c(Cl)cncc1OC + hydrogen chloride, Cl                              -26.3                         -25.6                                18.8
C=Cc1ccncc1OC + hydrogen chloride, Cl -> COc1cnccc1C(C)Cl                                                -14.6                         -3.7                                 2.7
CC(C)(C)N1CC1 + chlorine, ClCl -> CC(C)(C)N1CC1Cl + hydrogen chloride, Cl                                -30.5                         -30.1                                22.0
CC(C)(C)N1CC1 + chlorine, ClCl -> CC(C)(CCl)N1CC1 + hydrogen chloride, Cl                                -28.6                         -28.0                                20.5
CC(C)(C)N1CC1 + methane, C -> ethane, CC + CC(C)N1CC1                                                    2.7                           1.7                                  -1.3